# Bond lengths and angles (computed, isolated molecules, atoms numbered as in the SMILES, hydrogens last)

## CS(=O)(=O)[C@]1(Cl)NC[C@@H](Sc2nnsn2)CS1

bond	length (Å)
C1-S2	1.762
S2=O3	1.434
S2=O4	1.432
S2-C5	1.840
C5-Cl6	1.840
C5-N7	1.396
N7-C8	1.452
C8-C9	1.539
C9-S10	1.813
S10-C11	1.739
C11:N12	1.378
N12:N13	1.290
N13:S14	1.655
S14:N15	1.624
C9-C16	1.530
C16-S17	1.807
S17-C5	1.802
N15:C11	1.318

angle	value (degrees)
C1-S2-O3	109.7
C1-S2-O4	108.2
C1-S2-C5	105.4
O3-S2-O4	120.0
O3-S2-C5	106.0
O4-S2-C5	106.6
S2-C5-Cl6	106.9
S2-C5-N7	104.4
S2-C5-S17	113.2
Cl6-C5-N7	114.8
Cl6-C5-S17	105.8
N7-C5-S17	111.9
C5-N7-C8	116.7
N7-C8-C9	108.8

## CS(=O)(=O)[C@]1(F)C[C@@H](N)N1

bond	length (Å)
C1-S2	1.762
S2=O3	1.433
S2=O4	1.435
S2-C5	1.818
C5-F6	1.375
C5-C7	1.526
C7-C8	1.541
C8-N9	1.425
C8-N10	1.496
N10-C5	1.419

angle	value (degrees)
C1-S2-O3	108.9
C1-S2-O4	109.1
C1-S2-C5	104.7
O3-S2-O4	119.8
O3-S2-C5	106.7
O4-S2-C5	106.6
S2-C5-F6	106.0
S2-C5-C7	115.7
S2-C5-N10	111.1
F6-C5-C7	117.3
F6-C5-N10	115.2
C7-C5-N10	91.2
C5-C7-C8	85.9
C7-C8-N9	116.5

## CS(=O)(=O)[C@]1(F)CCN[C@H]([C@H](O)c2ccccc2)C1

bond	length (Å)
C1-S2	1.765
S2=O3	1.434
S2=O4	1.432
S2-C5	1.819
C5-F6	1.393
C5-C7	1.514
C7-C8	1.519
C8-N9	1.462
N9-C10	1.463
C10-C11	1.536
C11-O12	1.410
C11-C13	1.506
C13:C14	1.392
C14:C15	1.392
C15:C16	1.390
C16:C17	1.391
C17:C18	1.390
C10-C19	1.526
C19-C5	1.512
C18:C13	1.394

angle	value (degrees)
C1-S2-O3	109.0
C1-S2-O4	108.1
C1-S2-C5	103.9
O3-S2-O4	120.3
O3-S2-C5	106.8
O4-S2-C5	107.5
S2-C5-F6	105.6
S2-C5-C7	108.3
S2-C5-C19	112.1
F6-C5-C7	109.2
F6-C5-C19	108.9
C7-C5-C19	112.5
C5-C7-C8	109.4
C7-C8-N9	109.8

## CS(=O)(=O)[C@]1(F)CCN[C@H]([C@@H](O)c2ccccc2)C1

bond	length (Å)
C1-S2	1.764
S2=O3	1.432
S2=O4	1.435
S2-C5	1.820
C5-F6	1.391
C5-C7	1.516
C7-C8	1.529
C8-N9	1.460
N9-C10	1.462
C10-C11	1.530
C11-O12	1.412
C11-C13	1.504
C13:C14	1.394
C14:C15	1.390
C15:C16	1.392
C16:C17	1.390
C17:C18	1.392
C10-C19	1.528
C19-C5	1.517
C18:C13	1.392

angle	value (degrees)
C1-S2-O3	108.1
C1-S2-O4	109.0
C1-S2-C5	103.9
O3-S2-O4	120.2
O3-S2-C5	107.8
O4-S2-C5	106.5
S2-C5-F6	105.8
S2-C5-C7	108.2
S2-C5-C19	111.7
F6-C5-C7	109.0
F6-C5-C19	108.7
C7-C5-C19	113.1
C5-C7-C8	110.0
C7-C8-N9	113.0